# Geometry (computed, gas phase, Å, at the energy minimum)

48
C16H24N6O2
C -0.960 0.333 3.354
C -1.376 -0.324 -0.899
H -2.538 1.082 2.081
H 0.497 -2.459 -0.583
C 0.444 0.735 3.770
C -1.574 1.408 2.474
H -3.114 -1.136 -1.858
O -0.566 -4.939 -1.807
H -0.913 -0.603 2.798
N -1.622 -2.472 -2.272
H 0.526 3.016 2.446
C -2.042 -1.105 -2.051
H -0.021 -2.274 -3.575
N 2.174 -0.282 -2.142
C 0.288 1.556 -1.354
N 2.447 1.018 -2.273
N -0.688 1.681 1.350
H -2.034 0.499 -0.628
H -1.747 2.321 3.069
H -1.905 -0.546 -2.980
C -0.232 -2.705 -2.591
C 2.595 1.405 2.956
H 0.983 -5.659 -3.636
C 0.620 2.090 1.831
H 3.179 1.593 2.055
H -1.581 0.179 4.236
N 0.775 -4.677 -3.607
O -0.691 3.680 -1.619
C 0.809 -2.161 -1.587
H 1.781 -2.611 -1.787
C 1.538 1.898 -1.887
H -1.881 -3.081 -1.505
H -1.293 -0.965 -0.019
C -0.575 2.701 -0.914
C 0.994 -0.676 -1.668
H 1.185 -4.065 -4.285
C -1.241 2.670 0.456
N 1.242 1.031 2.590
H 3.059 0.586 3.501
H -1.196 3.698 0.846
H 0.929 -0.070 4.322
H 2.628 2.305 3.589
H 1.258 2.323 0.977
H 0.396 1.615 4.437
C -0.045 -4.216 -2.635
H -2.299 2.450 0.293
H 1.810 2.939 -2.002
C -0.026 0.212 -1.271
SMILES: CN1CCCN(CC(=O)c2cnnc3c2CCN[C@H](C(N)=O)C3)C1